Conformers (computed, gas phase, atoms numbered as in the SMILES, hydrogens last, from a machine-learned potential, ±0.004 eV)

CSCC(=O)OCCc1ccccc1

conformer,shape,ΔE (eV)
1,C1-S2-C3-C4 81°; S2-C3-C4-O5 100°; C3-C4-O6-C7 176°; C4-O6-C7-C8 -76°; O6-C7-C8-C9 -53°,0.000
2,C1-S2-C3-C4 -62°; S2-C3-C4-O5 95°; C3-C4-O6-C7 175°; C4-O6-C7-C8 -109°; O6-C7-C8-C9 65°,0.007
3,C1-S2-C3-C4 -71°; S2-C3-C4-O5 85°; C3-C4-O6-C7 175°; C4-O6-C7-C8 83°; O6-C7-C8-C9 179°,0.044
4,C1-S2-C3-C4 70°; S2-C3-C4-O5 -87°; C3-C4-O6-C7 -176°; C4-O6-C7-C8 178°; O6-C7-C8-C9 179°,0.059

CSCC(=O)OCOC(C)=O

conformer,shape,ΔE (eV)
1,C1-S2-C3-C4 85°; S2-C3-C4-O5 105°; C3-C4-O6-C7 169°; C4-O6-C7-O8 -75°; O6-C7-O8-C9 -74°,0.000
2,C1-S2-C3-C4 -70°; S2-C3-C4-O5 88°; C3-C4-O6-C7 168°; C4-O6-C7-O8 -79°; O6-C7-O8-C9 -79°,0.006
3,C1-S2-C3-C4 -71°; S2-C3-C4-O5 86°; C3-C4-O6-C7 178°; C4-O6-C7-O8 82°; O6-C7-O8-C9 82°,0.029
4,C1-S2-C3-C4 -67°; S2-C3-C4-O5 90°; C3-C4-O6-C7 174°; C4-O6-C7-O8 -79°; O6-C7-O8-C9 176°,0.065
5,C1-S2-C3-C4 69°; S2-C3-C4-O5 -10°; C3-C4-O6-C7 177°; C4-O6-C7-O8 -82°; O6-C7-O8-C9 -82°,0.069

CSCC(=O)OCS

conformer,shape,ΔE (eV)
1,C1-S2-C3-C4 -71°; S2-C3-C4-O5 87°; C3-C4-O6-C7 176°; C4-O6-C7-S8 78°; O6-C7-S8-H16 -79°,0.000
2,C1-S2-C3-C4 -70°; S2-C3-C4-O5 88°; C3-C4-O6-C7 175°; C4-O6-C7-S8 -76°; O6-C7-S8-H16 80°,0.004
3,C1-S2-C3-C4 83°; S2-C3-C4-O5 100°; C3-C4-O6-C7 179°; C4-O6-C7-S8 78°; O6-C7-S8-H16 -79°,0.036
4,C1-S2-C3-C4 -68°; S2-C3-C4-O5 -1°; C3-C4-O6-C7 178°; C4-O6-C7-S8 -78°; O6-C7-S8-H16 80°,0.051
5,C1-S2-C3-C4 -71°; S2-C3-C4-O5 87°; C3-C4-O6-C7 175°; C4-O6-C7-S8 177°; O6-C7-S8-H16 73°,0.092

CSCOC(=O)CC(=O)OO

conformer,shape,ΔE (eV)
1,C1-S2-C3-O4 -71°; S2-C3-O4-C5 104°; C3-O4-C5-O6 6°; O4-C5-C7-C8 61°; C5-C7-C8-O9 42°; hydrogen bond O11-H···O9 1.86 Å,0.000
2,C1-S2-C3-O4 -90°; S2-C3-O4-C5 89°; C3-O4-C5-O6 1°; O4-C5-C7-C8 -172°; C5-C7-C8-O9 85°; hydrogen bond O11-H···O9 1.86 Å,0.025
3,C1-S2-C3-O4 69°; S2-C3-O4-C5 -166°; C3-O4-C5-O6 -5°; O4-C5-C7-C8 -25°; C5-C7-C8-O9 111°; hydrogen bond O11-H···O9 1.85 Å,0.045
4,C1-S2-C3-O4 -92°; S2-C3-O4-C5 88°; C3-O4-C5-O6 -1°; O4-C5-C7-C8 -38°; C5-C7-C8-O9 117°; hydrogen bond O11-H···O9 1.85 Å,0.050
5,C1-S2-C3-O4 -72°; S2-C3-O4-C5 -179°; C3-O4-C5-O6 0°; O4-C5-C7-C8 -178°; C5-C7-C8-O9 87°; hydrogen bond O11-H···O9 1.86 Å,0.063

CSCOC(=O)CC(C)(C)C

conformer,shape,ΔE (eV)
1,C1-S2-C3-O4 70°; S2-C3-O4-C5 84°; C3-O4-C5-O6 5°; O4-C5-C7-C8 101°; C5-C7-C8-C9 -176°,0.000
2,C1-S2-C3-O4 -83°; S2-C3-O4-C5 94°; C3-O4-C5-O6 3°; O4-C5-C7-C8 98°; C5-C7-C8-C9 -58°,0.021
3,C1-S2-C3-O4 -68°; S2-C3-O4-C5 176°; C3-O4-C5-O6 3°; O4-C5-C7-C8 99°; C5-C7-C8-C9 66°,0.059
4,C1-S2-C3-O4 69°; S2-C3-O4-C5 172°; C3-O4-C5-O6 1°; O4-C5-C7-C8 99°; C5-C7-C8-C9 -57°,0.071

CSCOC(=O)CC=O

conformer,shape,ΔE (eV)
1,C1-S2-C3-O4 -73°; S2-C3-O4-C5 104°; C3-O4-C5-O6 4°; O4-C5-C7-C8 88°; C5-C7-C8-O9 0°,0.000
2,C1-S2-C3-O4 -93°; S2-C3-O4-C5 87°; C3-O4-C5-O6 2°; O4-C5-C7-C8 -151°; C5-C7-C8-O9 141°,0.026
3,C1-S2-C3-O4 -69°; S2-C3-O4-C5 -177°; C3-O4-C5-O6 1°; O4-C5-C7-C8 171°; C5-C7-C8-O9 -136°,0.057
4,C1-S2-C3-O4 -69°; S2-C3-O4-C5 -178°; C3-O4-C5-O6 0°; O4-C5-C7-C8 -173°; C5-C7-C8-O9 141°,0.062